## Conformers of CP(C)[C@@H](O)[C@H](O)Cc1cccs1 (computed, gas phase, atoms numbered as in the SMILES, hydrogens last, machine-learned potential, ±0.4 kJ/mol)

conformer	shape	ΔE (kJ/mol)
1	C1-P2-C4-O5 50°; P2-C4-O5-H21 163°; P2-C4-C6-O7 -176°; C4-C6-O7-H23 -73°; C4-C6-C8-C9 58°; hydrogen bond O5-H···O7 2.14 Å	0.00
2	C1-P2-C4-O5 59°; P2-C4-O5-H21 82°; P2-C4-C6-O7 -68°; C4-C6-O7-H23 60°; C4-C6-C8-C9 -62°; hydrogen bond O5-H···O7 2.23 Å	0.04
3	C1-P2-C4-O5 -49°; P2-C4-O5-H21 166°; P2-C4-C6-O7 -174°; C4-C6-O7-H23 174°; C4-C6-C8-C9 -177°; hydrogen bond O5-H···O7 2.08 Å	1.20
4	C1-P2-C4-O5 -42°; P2-C4-O5-H21 79°; P2-C4-C6-O7 -72°; C4-C6-O7-H23 -171°; C4-C6-C8-C9 178°; hydrogen bond O5-H···O7 2.25 Å	2.88
5	C1-P2-C4-O5 -47°; P2-C4-O5-H21 -160°; P2-C4-C6-O7 -83°; C4-C6-O7-H23 -31°; C4-C6-C8-C9 55°; hydrogen bond O7-H···O5 2.08 Å	2.95